# Conformers of CC(C)c1ncccc1Cc1ccccc1 (calculated, gas phase, atoms numbered as in the SMILES, hydrogens last, ±0.1 kcal/mol)

conformer: shape, ΔE (kcal/mol)
- 1: C1-C2-C4-N5 69°; C8-C9-C10-C11 -110°; C9-C10-C11-C12 45°, 0.00
- 2: C1-C2-C4-N5 60°; C8-C9-C10-C11 109°; C9-C10-C11-C12 150°, 0.15
- 3: C1-C2-C4-N5 -55°; C8-C9-C10-C11 -1°; C9-C10-C11-C12 -89°, 1.19
- 4: C1-C2-C4-N5 64°; C8-C9-C10-C11 82°; C9-C10-C11-C12 -97°, 1.86